Vibrations (computed, isolated molecules, harmonic)

C=C(/C=C/CC)OC(F)(F)F, C7H9F3O

Harmonic vibrations (cm^-1): 27, 51, 93, 112, 134, 178, 209, 236, 328, 359, 397, 434, 492, 549, 590, 603, 624, 724, 731, 787, 850, 855, 862, 926, 963, 990, 1018, 1052, 1098, 1158, 1218, 1256, 1269, 1298, 1317, 1332, 1349, 1367, 1415, 1457, 1492, 1507, 1514, 1665, 1721, 3032, 3040, 3078, 3118, 3122, 3168, 3175, 3192, 3292
Zero-point energy: 4.143 eV
Entropy at 298.15 K (vibrations below 60 cm^-1 counted as 60): 443.1 J/(mol K)
Rotational constants (GHz): 2.135, 0.507, 0.453

F/C=C\C[C@H]1CO1, C5H7FO

Harmonic vibrations (cm^-1): 47, 78, 192, 207, 388, 407, 543, 661, 774, 805, 870, 928, 937, 957, 1004, 1086, 1108, 1147, 1163, 1179, 1243, 1280, 1289, 1322, 1415, 1454, 1477, 1535, 1729, 3047, 3106, 3112, 3135, 3194, 3208, 3234
Zero-point energy: 3.054 eV
Entropy at 298.15 K (vibrations below 60 cm^-1 counted as 60): 353.8 J/(mol K)
Rotational constants (GHz): 8.828, 1.189, 1.112

C#C[C@H]1CCC[C@H](C)[C@H]1Cl, C9H13Cl

Harmonic vibrations (cm^-1): 84, 114, 134, 203, 211, 247, 308, 322, 329, 373, 390, 427, 505, 585, 644, 654, 683, 754, 806, 855, 869, 885, 947, 964, 988, 1029, 1072, 1088, 1118, 1140, 1148, 1203, 1245, 1258, 1273, 1304, 1314, 1340, 1363, 1371, 1386, 1396, 1410, 1416, 1487, 1492, 1501, 1504, 1510, 2172, 3007, 3030, 3032, 3039, 3042, 3059, 3069, 3075, 3090, 3098, 3104, 3136, 3463
Zero-point energy: 5.397 eV
Entropy at 298.15 K (vibrations below 60 cm^-1 counted as 60): 409.8 J/(mol K)
Rotational constants (GHz): 1.296, 1.140, 0.766

C#C[C@H]1CCC[C@H](C)[C@@H]1Cl, C9H13Cl

Harmonic vibrations (cm^-1): 97, 115, 141, 200, 212, 232, 288, 311, 329, 390, 417, 484, 522, 554, 644, 655, 679, 736, 791, 843, 875, 889, 951, 969, 1005, 1008, 1064, 1107, 1112, 1128, 1166, 1172, 1236, 1260, 1286, 1305, 1341, 1348, 1349, 1377, 1382, 1398, 1408, 1417, 1488, 1493, 1502, 1504, 1510, 2167, 3014, 3032, 3035, 3037, 3051, 3064, 3078, 3088, 3099, 3103, 3111, 3122, 3462
Zero-point energy: 5.403 eV
Entropy at 298.15 K (vibrations below 60 cm^-1 counted as 60): 408.2 J/(mol K)
Rotational constants (GHz): 1.437, 0.929, 0.867

C#C[C@H]1CCC[C@@H](C)[C@H]1Cl, C9H13Cl

Harmonic vibrations (cm^-1): 92, 117, 144, 194, 214, 231, 284, 308, 324, 395, 421, 489, 527, 545, 600, 648, 655, 713, 822, 843, 882, 914, 943, 981, 1004, 1029, 1063, 1102, 1113, 1129, 1165, 1192, 1244, 1248, 1294, 1305, 1324, 1338, 1347, 1376, 1385, 1396, 1404, 1417, 1489, 1493, 1501, 1504, 1510, 2176, 2993, 3010, 3020, 3036, 3038, 3055, 3080, 3086, 3094, 3104, 3112, 3125, 3464
Zero-point energy: 5.397 eV
Entropy at 298.15 K (vibrations below 60 cm^-1 counted as 60): 409.1 J/(mol K)
Rotational constants (GHz): 1.579, 0.977, 0.744